Calculated acidities (gas phase, 298.15 K, ±1.9 kJ/mol)

C#CC(C)CCCN

ion formed	atom	deprotonation enthalpy (kJ/mol)
[C-]#CC(C)CCCN	C	1568
C#CC(C)CCC[NH-]	N	1640

CP(C)c1cc[nH]n1

ion formed	atom	deprotonation enthalpy (kJ/mol)
CP(C)c1cc[n-]n1	N	1452